Enthalpies of isomers, calculated (isolated molecules, 298.15 K):

C13H14ClNO3 (±1.2 kJ/mol):

isomer: relative enthalpy (kJ/mol)
- C=C[C@H](OC/C=C\CCl)c1ccc([N+](=O)[O-])cc1: 4.6
- C=C[C@H](OC/C=C/CCl)c1ccc([N+](=O)[O-])cc1: 0.0

C7H8F3NO2 (±1 kJ/mol):

- C=C[C@H](C=O)N/C=C\OC(F)(F)F: 0.0
- C=C[C@H](C=O)N/C=C/OC(F)(F)F: 2.3

C9H18Si (±0.8 kJ/mol):

- C=CC/C(C)=C\[Si](C)(C)C: 0.0
- C=CC/C(C)=C/[Si](C)(C)C: 1.0

C6H10O4S (±2 kJ/mol):

- CS[C@H](O)CC(=O)CC(=O)O: 0.0
- C[S@](=O)CC(=O)C[C@@H](O)C=O: 140.6
- C[S@](=O)[C@@H](O)CC(=O)CC=O: 144.8
- COC(=O)/C(C)=C/S(C)(=O)=O: 109.0
- C[S@](=O)C(=O)/C=C\[C@H](O)CO: 198.5
- COC(=O)CC(=O)C[C@H](O)S: 36.1
- CC(=O)/C=C/[C@H](O)S(C)(=O)=O: 122.7
- COC(=O)[C@H](O)CC(=O)CS: 34.2

C9H9ClO2 (±0.9 kJ/mol):

- C=C[C@H](Cl)O/C=C\c1ccco1: 0.0
- C=C[C@H](Cl)O/C=C/c1ccco1: 1.2

C10H20BNO2 (±1 kJ/mol):

- OB(O)[C@]12CCCCCC[C@H]1CNC2: 1.3
- OB(O)[C@]12CCCCCC[C@@H]1CNC2: 0.0

C8H15N3O4S (±1.1 kJ/mol):

- CO[C@H]1CSN[C@]1(OC)/C(=N/O)NC(C)=O: 0.0
- CO[C@H]1CSN[C@@]1(OC)/C(=N\O)NC(C)=O: 28.5
- CO[C@H]1CSN[C@]1(OC)/C(=N\O)NC(C)=O: 23.7
- CO[C@H]1CSN[C@@]1(OC)/C(=N/O)NC(C)=O: 2.9

C11H13NO2S (±3 kJ/mol):

- CCc1c[nH]c2cc(S(C)(=O)=O)ccc12: 18.7
- CC(C)c1cc(C#N)cc(S(C)(=O)=O)c1: 57.5
- CSc1cc(OC(C)=O)nc(C2CC2)c1: 60.8
- CCc1cc2cccc(S(C)(=O)=O)c2[nH]1: 0.0
- CCc1cccc2cc(S(C)(=O)=O)[nH]c12: 25.0
- CCc1ccc2c(S(C)(=O)=O)c[nH]c2c1: 18.4
- C=CCNS(=O)(=O)c1cccc(C=C)c1: 162.7
- C#CCNS(=O)(=O)c1cccc(CC)c1: 220.7